## Calculated conformers (isolated molecules, atoms numbered as in the SMILES, hydrogens last, ±0.4 kJ/mol)

### COc1ccc(C(=O)/C=C/[C@@H](O)[S@](C)=O)cc1

{"conformer": "1", "shape": "C1-O2-C3-C4 -180°; C5-C6-C7-O8 12°; C6-C7-C9-C10 -164°; C9-C10-C11-O12 -2°; C10-C11-O12-H26 158°; hydrogen bond O12-H···O15 1.97 Å", "relative_energy_kj_per_mol": 0.00}
{"conformer": "2", "shape": "C1-O2-C3-C4 0°; C5-C6-C7-O8 9°; C6-C7-C9-C10 -171°; C9-C10-C11-O12 -2°; C10-C11-O12-H26 158°; hydrogen bond O12-H···O15 1.98 Å", "relative_energy_kj_per_mol": 0.29}
{"conformer": "3", "shape": "C1-O2-C3-C4 -1°; C5-C6-C7-O8 7°; C6-C7-C9-C10 -167°; C9-C10-C11-O12 -2°; C10-C11-O12-H26 159°; hydrogen bond O12-H···O15 1.99 Å", "relative_energy_kj_per_mol": 0.30}
{"conformer": "4", "shape": "C1-O2-C3-C4 0°; C5-C6-C7-O8 178°; C6-C7-C9-C10 -178°; C9-C10-C11-O12 -2°; C10-C11-O12-H26 159°; hydrogen bond O12-H···O15 1.98 Å", "relative_energy_kj_per_mol": 0.41}
{"conformer": "5", "shape": "C1-O2-C3-C4 0°; C5-C6-C7-O8 7°; C6-C7-C9-C10 -174°; C9-C10-C11-O12 -3°; C10-C11-O12-H26 159°; hydrogen bond O12-H···O15 1.99 Å", "relative_energy_kj_per_mol": 0.44}

### COc1ccc(C(=O)/C=C\[C@@H](O)S)cc1

{"conformer": "1", "shape": "C1-O2-C3-C4 179°; C5-C6-C7-O8 165°; C6-C7-C9-C10 167°; C9-C10-C11-O12 -32°; C10-C11-O12-H24 58°; hydrogen bond O12-H···O8 1.78 Å", "relative_energy_kj_per_mol": 0.00}
{"conformer": "2", "shape": "C1-O2-C3-C4 -1°; C5-C6-C7-O8 12°; C6-C7-C9-C10 -161°; C9-C10-C11-O12 -50°; C10-C11-O12-H24 53°; hydrogen bond O12-H···O8 1.74 Å", "relative_energy_kj_per_mol": 3.87}
{"conformer": "3", "shape": "C1-O2-C3-C4 -1°; C5-C6-C7-O8 -14°; C6-C7-C9-C10 168°; C9-C10-C11-O12 -28°; C10-C11-O12-H24 54°; hydrogen bond O12-H···O8 1.74 Å", "relative_energy_kj_per_mol": 3.94}
{"conformer": "4", "shape": "C1-O2-C3-C4 -179°; C5-C6-C7-O8 14°; C6-C7-C9-C10 -161°; C9-C10-C11-O12 143°; C10-C11-O12-H24 172°", "relative_energy_kj_per_mol": 8.23}
{"conformer": "5", "shape": "C1-O2-C3-C4 1°; C5-C6-C7-O8 169°; C6-C7-C9-C10 154°; C9-C10-C11-O12 79°; C10-C11-O12-H24 -71°; hydrogen bond O12-H···O8 2.01 Å", "relative_energy_kj_per_mol": 8.57}